**Computed reaction enthalpies from bond strengths (isolated molecules, 298.15 K, bond dissociation enthalpies in kJ/mol, ±3 kJ/mol)**

C#Cc1cccc(CCC(F)(F)F)c1 + C -> CCCC(F)(F)F + C#Cc1ccccc1; broken C-C in C#Cc1cccc(CCC(F)(F)F)c1 434, C-H in C 438; formed C-C in CCCC(F)(F)F 379, C-H in C#Cc1ccccc1 472; ΔH 872 - 851 = 21 kJ/mol